Isomers (computed, gas phase, 298.15 K):

C10H19NO2 (±0.2 kcal/mol)

isomer	ΔH relative to the lowest isomer listed (kcal/mol)
CO[C@H]1CCCCC[C@@H]1NC(C)=O	0.7
CO[C@H]1CCCCC[C@H]1NC(C)=O	0.0

C4H7FOS (±0.3 kcal/mol)

isomer	ΔH relative to the lowest isomer listed (kcal/mol)
C[S@](=O)/C=C/CF	31.1
COCC(=S)CF	29.6
O=CC[C@H](S)CF	5.4
F[C@H]1C[C@H](S)CO1	0.0

C8H8ClNOS (±0.5 kcal/mol)

isomer	ΔH relative to the lowest isomer listed (kcal/mol)
O=C(CCl)SCc1ccncc1	12.1
O=C(N[C@H](S)Cl)c1ccccc1	0.0

C9H18O4Si (±0.6 kcal/mol)

isomer	ΔH relative to the lowest isomer listed (kcal/mol)
CC(=O)CCOC(=O)OC[Si](C)(C)C	22.3
C[Si](C)(C)CC(=O)C[C@H](O)CC(=O)O	6.0
CC(=O)O[C@H](CC(=O)O)C[Si](C)(C)C	0.0